Heats of reaction (calculated, isolated molecules, 298.15 K, ±0.03 eV):

reaction: heat of reaction (eV); Gibbs energy of reaction (eV); log10 K
C=CC1=NNCC1 + hydrogen chloride (Cl) -> CC(Cl)C1=NNCC1: -0.560; -0.114; 1.9
C=CC1=NNCC1 + methane (C) -> ethylene (C=C) + CC1=NNCC1: 0.360; 0.307; -5.2
C=CC1=NNCC1 + water (O) -> OCCC1=NNCC1: -0.320; 0.165; -2.8
C=CC1=NNCC1 + bromine (BrBr) -> BrCC(Br)C1=NNCC1: -1.096; -0.627; 10.6
CC1CC1C(C)(C)C + hydrogen ([H][H]) -> CCCCC(C)(C)C: -1.484; -1.156; 19.5
CC1CC1C(C)(C)C + chlorine (ClCl) -> CC1CC1C(C)(C)CCl + hydrogen chloride (Cl): -1.255; -1.232; 20.8
CC1CC1C(C)(C)C + chlorine (ClCl) -> CC1CC1(Cl)C(C)(C)C + hydrogen chloride (Cl): -1.265; -1.222; 20.7
CC1CC1C(C)(C)C + hydrogen ([H][H]) -> CCC(C)C(C)(C)C: -1.408; -1.060; 17.9
COc1nc(F)c[nH]1 + chlorine (ClCl) -> COc1nc(F)c(Cl)[nH]1 + hydrogen chloride (Cl): -1.049; -1.036; 17.5
COc1nc(F)c[nH]1 + nitric acid (O[N+](=O)[O-]) -> COc1nc(F)c([N+](=O)[O-])[nH]1 + water (O): -1.171; -1.109; 18.7
COc1nc(F)c[nH]1 + chlorine (ClCl) -> Fc1c[nH]c(OCCl)n1 + hydrogen chloride (Cl): -1.236; -1.210; 20.5
O=CC(O)C(=O)OCS + hydroxylamine (NO) -> O=C(OCS)C(O)C=NO + water (O): -0.568; -0.515; 8.7
O=CC(O)C(=O)OCS + methane (C) -> CC(=O)OCS + O=CCO: 0.010; -0.110; 1.9
O=CC(O)C(=O)OCS + methanol (CO) -> COC(O)C(O)C(=O)OCS: -0.734; -0.172; 2.9
O=CC(O)C(=O)OCS + hydrogen peroxide (OO) -> O=C(O)C(O)C(=O)OCS + water (O): -3.780; -3.710; 62.7
C=CCCC(C=C)SC + bromine (BrBr) -> C=CC(CCC(Br)CBr)SC: -1.258; -0.740; 12.5
C=CCCC(C=C)SC + bromine (BrBr) -> C=CCCC(SC)C(Br)CBr: -1.194; -0.690; 11.7
C=CCCC(C=C)SC + hydrogen ([H][H]) -> C=CCCC(CC)SC: -1.221; -0.850; 14.4
C=CCCC(C=C)SC + hydrogen bromide (Br) -> C=CC(CCCCBr)SC: -0.705; -0.239; 4.0
COC(=O)NC(=S)NN + water (O) -> COC(=O)O + NNC(N)=S: 0.196; 0.122; -2.1
COC(=O)NC(=S)NN + chlorine (ClCl) -> NNC(=S)NC(=O)OCCl + hydrogen chloride (Cl): -1.191; -1.152; 19.5
COC(=O)NC(=S)NN + water (O) -> methanol (CO) + NNC(=S)NC(=O)O: 0.221; 0.176; -3.0
CCC(C)(C)Br + methane (C) -> CC(C)Br + propane (CCC): 0.246; 0.153; -2.6
CCC(C)(C)Br -> CC=C(C)C + hydrogen bromide (Br): 0.785; 0.272; -4.6
CCC(C)(C)Br + chlorine (ClCl) -> CCC(C)(Br)CCl + hydrogen chloride (Cl): -1.234; -1.206; 20.4
CCC(C)(C)Br + chlorine (ClCl) -> CC(C)(Br)CCCl + hydrogen chloride (Cl): -1.208; -1.198; 20.3
CC(CF)CS(C)(=O)=O + chlorine (ClCl) -> CC(CF)CS(=O)(=O)CCl + hydrogen chloride (Cl): -0.983; -0.941; 15.9
CC(CF)CS(C)(=O)=O + methane (C) -> CC(C)CS(C)(=O)=O + fluoromethane (CF): 0.264; 0.207; -3.5
CC(CF)CS(C)(=O)=O + chlorine (ClCl) -> CC(CS(C)(=O)=O)C(F)Cl + hydrogen chloride (Cl): -1.354; -1.318; 22.3
CC(CF)CS(C)(=O)=O + methane (C) -> CC(C)CF + dimethyl sulfone (CS(C)(=O)=O): 0.120; 0.038; -0.6